Molecules in contact, calculated (isolated molecules, best geometry found, against the relaxed molecules far apart, ±0.1 kcal/mol)

pair                                          interaction energy (kcal/mol)  closest contact
O=C([SiH3])C1CC1 with methylamine, CN         -6.8                           O···H 2.60 Å
C=NCCl with chlorobenzene, Clc1ccccc1         -4.5                           H···C 2.82 Å
CSC[P@@H]SC with N-methylacetamide, CNC(C)=O  -6.9                           H···O 2.36 Å